Calculated reaction thermochemistry (gas phase, 298.15 K, ±3 kJ/mol)

reaction: type; heat of reaction (kJ/mol); Gibbs energy of reaction (kJ/mol)
CCOc1nncn1C(C)(C)CNO + ClCl -> CC(C)(CNO)n1cnnc1OCCCl + Cl: chlorination of a saturated carbon; -113.1; -109.0
CN(C)CC(N)(C#N)CC#N + ClCl -> CN(CCl)CC(N)(C#N)CC#N + Cl: chlorination of a saturated carbon; -138.5; -136.0
CC(C)(C)c1ccc(C(=O)OO)cc1 + ClCl -> CC(C)(C)c1ccc(C(=O)OO)cc1Cl + Cl: chlorination of the aromatic ring; -104.3; -100.5
ONC1(C(F)F)CC(Oc2ccccc2)CN1 + ClCl -> ONC1(C(F)F)CC(Oc2ccc(Cl)cc2)CN1 + Cl: chlorination of the aromatic ring; -119.1; -113.7
CN(C)c1cc(CO)on1 -> CN(C)c1cc(C=O)on1 + [H][H]: loss of hydrogen from the alcohol; 74.0; 38.8
Cc1ccc(C(=S)Cc2ccco2)cc1 + O[N+](=O)[O-] -> Cc1ccc(C(=S)Cc2ccc([N+](=O)[O-])o2)cc1 + O: nitration of the aromatic ring with nitric acid; -108.9; -101.4
N#CC1CNCOC1 + O -> NC(=O)C1CNCOC1: addition of water to the C≡N bond; -72.7; -27.4
CSc1cccc(NCBr)c1 + Cl -> CSc1cccc(NCCl)c1 + Br: exchange of bromine for chlorine; 10.6; 9.6